Bond dissociation enthalpy by substituent (computed, isolated molecules, 298.15 K, ±0.5 kcal/mol)

substituent: molecule; product; bond dissociation enthalpy (kcal/mol)
difluoromethyl: C[Si](C)(C)CC(C(=O)O)C(F)F; C[Si](C)(C)CC([C]=O)C(F)F + [OH]; 109.9
chloro: C[Si](C)(C)CC(Cl)C(=O)O; C[Si](C)(C)CC(Cl)[C]=O + [OH]; 107.9
cyclobutyl: C[Si](C)(C)CC(C(=O)O)C1CCC1; C[Si](C)(C)CC([C]=O)C1CCC1 + [OH]; 109.1
formyl: C[Si](C)(C)CC(C=O)C(=O)O; C[Si](C)(C)CC([C]=O)C=O + [OH]; 108.6
carboxy: C[Si](C)(C)CC(C(=O)O)C(=O)O; C[Si](C)(C)CC([C]=O)C(=O)O + [OH]; 108.8
H: C[Si](C)(C)CCC(=O)O; C[Si](C)(C)CC[C]=O + [OH]; 109.0